# Reaction energies, computed (gas phase, 298.15 K, machine-learned potential, ±0.6 kcal/mol)

| reaction | type | heat of reaction (kcal/mol) | Gibbs energy of reaction (kcal/mol) | log10 K |
| --- | --- | --- | --- | --- |
| ClC1NCC2OCNC12 + Cl = C1NC2CNCC2O1 + ClCl | reverse of the chlorination of a saturated carbon | 36.5 | 36.2 | -26.5 |
| ClC12CNCC1NCO2 + Cl = C1NC2CNCC2O1 + ClCl | reverse of the chlorination of a saturated carbon | 35.1 | 34.5 | -25.3 |
| ClC12OCNC1CO2 + Cl = C1NC2COC2O1 + ClCl | reverse of the chlorination of a saturated carbon | 31.4 | 30.8 | -22.6 |
| ClC12COC1OCN2 + Cl = C1NC2COC2O1 + ClCl | reverse of the chlorination of a saturated carbon | 30.0 | 29.5 | -21.6 |
| ClC1OCC2NCC21 + Cl = C1NC2COCC12 + ClCl | reverse of the chlorination of a saturated carbon | 34.7 | 34.1 | -25.0 |
| ClC12CNC1COC2 + Cl = C1NC2COCC12 + ClCl | reverse of the chlorination of a saturated carbon | 31.1 | 30.7 | -22.5 |
| ClC12COCC1NCN2 + Cl = C1NC2COCC2N1 + ClCl | reverse of the chlorination of a saturated carbon | 33.4 | 33.0 | -24.2 |
| ClC1OCC2NCNC21 + Cl = C1NC2COCC2N1 + ClCl | reverse of the chlorination of a saturated carbon | 35.2 | 34.9 | -25.6 |
| ClC1NC2COCC2O1 + Cl = C1NC2COCC2O1 + ClCl | reverse of the chlorination of a saturated carbon | 33.3 | 33.3 | -24.4 |
| ClC1OCC2NCOC21 + Cl = C1NC2COCC2O1 + ClCl | reverse of the chlorination of a saturated carbon | 34.8 | 34.3 | -25.1 |
| ClC12NCNC1COS2 + Cl = C1NC2COSC2N1 + ClCl | reverse of the chlorination of a saturated carbon | 29.6 | 29.1 | -21.3 |
| ClC12COSC1NCN2 + Cl = C1NC2COSC2N1 + ClCl | reverse of the chlorination of a saturated carbon | 32.0 | 31.4 | -23.0 |